Isomers, computed (isolated molecules, 298.15 K):

C12H12O2 (±0.2 kcal/mol):

isomer,ΔH relative to the lowest isomer listed (kcal/mol)
C=C(/C=C/c1ccccc1)CC(=O)O,0.0
C=C(/C=C\c1ccccc1)CC(=O)O,4.7

C7H6N2O2S (±0.5 kcal/mol):

isomer,ΔH relative to the lowest isomer listed (kcal/mol)
CC(=O)c1cc(S)nc(C=O)n1,0.0
CS(=O)(=O)c1ccc(C#N)cn1,11.4
CS(=O)(=O)c1ccc(C#N)nc1,12.8
CS(=O)(=O)c1ccnc(C#N)c1,13.4
C#Cc1ccc(S(C)(=O)=O)nn1,70.1
C#Cc1cscc1NC[N+](=O)[O-],95.7

C5H10O2SSi (±0.4 kcal/mol):

isomer,ΔH relative to the lowest isomer listed (kcal/mol)
CC(=O)CSC(=O)C[SiH3],0.0
CC(=O)CC(=O)SC[SiH3],2.3
CSCOC(=O)/C=C\[SiH3],16.0
CS/C=C/C(=O)OC[SiH3],17.1
O=C(C[SiH3])SC[C@@H]1CO1,28.6
C#CC[SiH2]OC[S@@](C)=O,34.6
C[S@@](=O)CC(=O)/C=C\[SiH3],37.3
[SiH3]CC(=S)OC[C@@H]1CO1,43.0
C[S@@](=O)[C@@H](C=O)/C=C/[SiH3],44.2
CS(=O)(=O)CC=C=C[SiH3],45.6
[SiH3]COC(=S)C[C@@H]1CO1,48.9
CS(=O)(=O)C=C=CC[SiH3],51.3

C5H4FNO2 (±0.4 kcal/mol):

isomer,ΔH relative to the lowest isomer listed (kcal/mol)
O=C(O)c1ccc(F)[nH]1,0.0
O=C(O)c1cc(F)c[nH]1,1.4
N#C[C@@H]1C[C@@H](F)OC1=O,8.0
N#CC(=O)CCC(=O)F,13.6
N#C[C@@H]1C(=O)OC[C@H]1F,16.3
NC(=O)c1cocc1F,18.2
N#C[C@@H]1C[C@@H](F)C(=O)O1,20.2
N#CC(=O)CC(=O)CF,33.9
N#CC(=O)/C=C/[C@@H](O)F,35.7
CC(=O)c1cc(F)no1,48.0
O=Cc1cc(CF)no1,54.7
C#C/C=N/OC(=O)CF,92.8